Calculated bond lengths and angles (isolated molecules, atoms numbered as in the SMILES, hydrogens last)

Oc1ccc(OCc2cnccn2)cc1CCCN1CCCCC1:

| bond | length (Å) |
| --- | --- |
| O1-C2 | 1.362 |
| C2:C3 | 1.397 |
| C3:C4 | 1.383 |
| C4:C5 | 1.393 |
| C5-O6 | 1.375 |
| O6-C7 | 1.410 |
| C7-C8 | 1.508 |
| C8:C9 | 1.396 |
| C9:N10 | 1.331 |
| N10:C11 | 1.335 |
| C11:C12 | 1.387 |
| C12:N13 | 1.335 |
| C5:C14 | 1.387 |
| C14:C15 | 1.401 |
| C15-C16 | 1.505 |
| C16-C17 | 1.532 |
| C17-C18 | 1.523 |
| C18-N19 | 1.462 |
| N19-C20 | 1.461 |
| C20-C21 | 1.532 |
| C21-C22 | 1.534 |
| C22-C23 | 1.522 |
| C23-C24 | 1.532 |
| C15:C2 | 1.396 |
| C24-N19 | 1.474 |
| N13:C8 | 1.332 |
| O1-H25 | 0.990 |
| C3-H26 | 1.081 |
| C4-H27 | 1.081 |
| C7-H28 | 1.092 |
| C7-H29 | 1.089 |
| C9-H30 | 1.082 |
| C11-H31 | 1.081 |
| C12-H32 | 1.082 |
| C14-H33 | 1.082 |
| C16-H34 | 1.091 |
| C16-H35 | 1.091 |
| C17-H36 | 1.093 |
| C17-H37 | 1.091 |
| C18-H38 | 1.093 |
| C18-H39 | 1.100 |
| C20-H40 | 1.100 |
| C20-H41 | 1.088 |
| C21-H42 | 1.090 |
| C21-H43 | 1.091 |
| C22-H44 | 1.090 |
| C22-H45 | 1.091 |
| C23-H46 | 1.089 |
| C23-H47 | 1.092 |
| C24-H48 | 1.098 |
| C24-H49 | 1.091 |

| angle | value (degrees) |
| --- | --- |
| O1-C2-C3 | 117.8 |
| O1-C2-C15 | 122.5 |
| C3-C2-C15 | 119.6 |
| C2-C3-C4 | 120.9 |
| C3-C4-C5 | 119.8 |
| C4-C5-O6 | 115.8 |
| C4-C5-C14 | 119.7 |
| O6-C5-C14 | 124.5 |
| C5-O6-C7 | 116.6 |
| O6-C7-C8 | 112.9 |
| C7-C8-C9 | 121.7 |
| C7-C8-N13 | 116.7 |
| C9-C8-N13 | 121.6 |
| C8-C9-N10 | 122.2 |

O=C(O)C1=C[C@H](F)C1:

| bond | length (Å) |
| --- | --- |
| O1=C2 | 1.204 |
| C2-O3 | 1.347 |
| C2-C4 | 1.469 |
| C4=C5 | 1.343 |
| C5-C6 | 1.508 |
| C6-F7 | 1.378 |
| C6-C8 | 1.555 |
| C8-C4 | 1.512 |
| O3-H9 | 0.965 |
| C5-H10 | 1.079 |
| C6-H11 | 1.089 |
| C8-H12 | 1.088 |
| C8-H13 | 1.087 |

| angle | value (degrees) |
| --- | --- |
| O1-C2-O3 | 123.5 |
| O1-C2-C4 | 124.2 |
| O3-C2-C4 | 112.4 |
| C2-C4-C5 | 133.7 |
| C2-C4-C8 | 130.7 |
| C5-C4-C8 | 95.6 |
| C4-C5-C6 | 92.3 |
| C5-C6-F7 | 115.9 |
| C5-C6-C8 | 87.5 |
| F7-C6-C8 | 115.1 |
| C6-C8-C4 | 84.4 |

CC(C)(C)[C@H]1C(=O)NC(=O)[C@H]1F:

| bond | length (Å) |
| --- | --- |
| C1-C2 | 1.531 |
| C2-C3 | 1.529 |
| C2-C4 | 1.529 |
| C2-C5 | 1.542 |
| C5-C6 | 1.527 |
| C6=O7 | 1.203 |
| C6-N8 | 1.391 |
| N8-C9 | 1.379 |
| C9=O10 | 1.201 |
| C9-C11 | 1.532 |
| C11-F12 | 1.386 |
| C11-C5 | 1.527 |
| C1-H13 | 1.092 |
| C1-H14 | 1.088 |
| C1-H15 | 1.090 |
| C3-H16 | 1.089 |
| C3-H17 | 1.090 |
| C3-H18 | 1.087 |
| C4-H19 | 1.089 |
| C4-H20 | 1.090 |
| C4-H21 | 1.092 |
| C5-H22 | 1.097 |
| N8-H23 | 1.008 |
| C11-H24 | 1.086 |

| angle | value (degrees) |
| --- | --- |
| C1-C2-C3 | 108.9 |
| C1-C2-C4 | 108.6 |
| C1-C2-C5 | 108.3 |
| C3-C2-C4 | 110.0 |
| C3-C2-C5 | 112.3 |
| C4-C2-C5 | 108.7 |
| C2-C5-C6 | 116.5 |
| C2-C5-C11 | 119.0 |
| C6-C5-C11 | 103.4 |
| C5-C6-O7 | 129.0 |
| C5-C6-N8 | 106.9 |
| O7-C6-N8 | 124.0 |
| C6-N8-C9 | 114.6 |
| N8-C9-O10 | 126.6 |

CC(C)(C)[C@H]1C(=O)NC(=O)[C@@H]1F:

| bond | length (Å) |
| --- | --- |
| C1-C2 | 1.528 |
| C2-C3 | 1.529 |
| C2-C4 | 1.529 |
| C2-C5 | 1.541 |
| C5-C6 | 1.527 |
| C6=O7 | 1.203 |
| C6-N8 | 1.388 |
| N8-C9 | 1.381 |
| C9=O10 | 1.200 |
| C9-C11 | 1.527 |
| C11-F12 | 1.372 |
| C11-C5 | 1.526 |
| C1-H13 | 1.090 |
| C1-H14 | 1.092 |
| C1-H15 | 1.090 |
| C3-H16 | 1.090 |
| C3-H17 | 1.090 |
| C3-H18 | 1.090 |
| C4-H19 | 1.090 |
| C4-H20 | 1.091 |
| C4-H21 | 1.087 |
| C5-H22 | 1.095 |
| N8-H23 | 1.008 |
| C11-H24 | 1.091 |

| angle | value (degrees) |
| --- | --- |
| C1-C2-C3 | 109.7 |
| C1-C2-C4 | 109.5 |
| C1-C2-C5 | 110.8 |
| C3-C2-C4 | 108.7 |
| C3-C2-C5 | 108.6 |
| C4-C2-C5 | 109.6 |
| C2-C5-C6 | 115.2 |
| C2-C5-C11 | 116.2 |
| C6-C5-C11 | 103.5 |
| C5-C6-O7 | 128.6 |
| C5-C6-N8 | 107.5 |
| O7-C6-N8 | 123.9 |
| C6-N8-C9 | 114.6 |
| N8-C9-O10 | 126.5 |

C[Si](C)(C)c1cc(CO[C@]23CCC[C@H]2C[C@@H](O)CC3)nnn1:

| bond | length (Å) |
| --- | --- |
| C1-Si2 | 1.861 |
| Si2-C3 | 1.861 |
| Si2-C4 | 1.866 |
| Si2-C5 | 1.892 |
| C5:C6 | 1.387 |
| C6:C7 | 1.382 |
| C7-C8 | 1.501 |
| C8-O9 | 1.404 |
| O9-C10 | 1.442 |
| C10-C11 | 1.528 |
| C11-C12 | 1.544 |
| C12-C13 | 1.545 |
| C13-C14 | 1.530 |
| C14-C15 | 1.528 |
| C15-C16 | 1.514 |
| C16-O17 | 1.421 |
| C16-C18 | 1.520 |
| C18-C19 | 1.526 |
| C7:N20 | 1.337 |
| N20:N21 | 1.322 |
| N21:N22 | 1.320 |
| N22:C5 | 1.352 |
| C14-C10 | 1.535 |
| C19-C10 | 1.524 |
| C1-H23 | 1.090 |
| C1-H24 | 1.090 |
| C1-H25 | 1.091 |
| C3-H26 | 1.090 |
| C3-H27 | 1.091 |
| C3-H28 | 1.090 |
| C4-H29 | 1.091 |
| C4-H30 | 1.091 |
| C4-H31 | 1.091 |
| C6-H32 | 1.080 |
| C8-H33 | 1.095 |
| C8-H34 | 1.094 |
| C11-H35 | 1.089 |
| C11-H36 | 1.089 |
| C12-H37 | 1.088 |
| C12-H38 | 1.089 |
| C13-H39 | 1.090 |
| C13-H40 | 1.090 |
| C14-H41 | 1.092 |
| C15-H42 | 1.093 |
| C15-H43 | 1.090 |
| C16-H44 | 1.099 |
| O17-H45 | 0.959 |
| C18-H46 | 1.092 |
| C18-H47 | 1.093 |
| C19-H48 | 1.091 |
| C19-H49 | 1.093 |

| angle | value (degrees) |
| --- | --- |
| C1-Si2-C3 | 111.2 |
| C1-Si2-C4 | 111.4 |
| C1-Si2-C5 | 107.5 |
| C3-Si2-C4 | 111.4 |
| C3-Si2-C5 | 107.4 |
| C4-Si2-C5 | 107.8 |
| Si2-C5-C6 | 125.8 |
| Si2-C5-N22 | 114.1 |
| C6-C5-N22 | 120.1 |
| C5-C6-C7 | 116.3 |
| C6-C7-C8 | 123.8 |
| C6-C7-N20 | 121.5 |
| C8-C7-N20 | 114.6 |
| C7-C8-O9 | 108.7 |